Conformers, calculated (gas phase, atoms numbered as in the SMILES, hydrogens last, machine-learned potential, ±0.1 kcal/mol)

**O=C(/C=C/Cl)OCCl**

| conformer | shape | energy above the lowest (kcal/mol) |
| --- | --- | --- |
| 1 | O1-C2-C3-C4 1°; O1-C2-O6-C7 -3°; C2-O6-C7-Cl8 -85° | 0.00 |
| 2 | O1-C2-C3-C4 0°; O1-C2-O6-C7 0°; C2-O6-C7-Cl8 -179° | 1.60 |
| 3 | O1-C2-C3-C4 -179°; O1-C2-O6-C7 0°; C2-O6-C7-Cl8 -179° | 1.84 |

**CS(=O)(=O)c1cccnc1C#N**

| conformer | shape | energy above the lowest (kcal/mol) |
| --- | --- | --- |
| 1 | C1-S2-C5-C6 117° | 0.00 |
| 2 | C1-S2-C5-C6 0° | 5.81 |

**Cc1ccc([C@@H](Br)CCO)cc1**

| conformer | shape | energy above the lowest (kcal/mol) |
| --- | --- | --- |
| 1 | C4-C5-C6-Br7 -61°; C5-C6-C8-C9 60°; C6-C8-C9-O10 59°; C8-C9-O10-H23 -178° | 0.00 |
| 2 | C4-C5-C6-Br7 112°; C5-C6-C8-C9 174°; C6-C8-C9-O10 -59°; C8-C9-O10-H23 170° | 0.04 |
| 3 | C4-C5-C6-Br7 123°; C5-C6-C8-C9 62°; C6-C8-C9-O10 59°; C8-C9-O10-H23 69° | 0.38 |
| 4 | C4-C5-C6-Br7 119°; C5-C6-C8-C9 62°; C6-C8-C9-O10 -79°; C8-C9-O10-H23 61° | 0.64 |
| 5 | C4-C5-C6-Br7 -72°; C5-C6-C8-C9 177°; C6-C8-C9-O10 89°; C8-C9-O10-H23 -61° | 1.01 |

**CP(C)CC(=C=O)CCO**

| conformer | shape | energy above the lowest (kcal/mol) |
| --- | --- | --- |
| 1 | C1-P2-C4-C5 -176°; P2-C4-C5-C6 91°; C4-C5-C8-C9 70°; C5-C8-C9-O10 -71°; C8-C9-O10-H23 84° | 0.00 |
| 2 | C1-P2-C4-C5 174°; P2-C4-C5-C6 -125°; C4-C5-C8-C9 60°; C5-C8-C9-O10 -62°; C8-C9-O10-H23 -45° | 1.41 |
| 3 | C1-P2-C4-C5 -178°; P2-C4-C5-C6 114°; C4-C5-C8-C9 114°; C5-C8-C9-O10 -54°; C8-C9-O10-H23 -44° | 1.72 |
| 4 | C1-P2-C4-C5 178°; P2-C4-C5-C6 -108°; C4-C5-C8-C9 -120°; C5-C8-C9-O10 -64°; C8-C9-O10-H23 166° | 1.98 |
| 5 | C1-P2-C4-C5 76°; P2-C4-C5-C6 -110°; C4-C5-C8-C9 77°; C5-C8-C9-O10 64°; C8-C9-O10-H23 66° | 2.41 |

**N#Cc1ccc([C@@H]2C(=O)N[C@@H]2c2ccco2)cc1**

| conformer | shape | energy above the lowest (kcal/mol) |
| --- | --- | --- |
| 1 | C5-C6-C7-C8 166°; N10-C11-C12-C13 -21° | 0.00 |
| 2 | C5-C6-C7-C8 -15°; N10-C11-C12-C13 138° | 0.31 |

**N#Cc1ccc([C@@H]2C(=O)N[C@H]2c2ccco2)cc1**

| conformer | shape | energy above the lowest (kcal/mol) |
| --- | --- | --- |
| 1 | C5-C6-C7-C8 151°; N10-C11-C12-C13 -126° | 0.00 |
| 2 | C5-C6-C7-C8 149°; N10-C11-C12-C13 13° | 0.06 |
| 3 | C5-C6-C7-C8 13°; N10-C11-C12-C13 -129° | 0.15 |